Geometry and vibrations, calculated (isolated molecules, Å, at the energy minimum)

C#C[C@H]1C[C@H](N(C)C)CO1, C8H13NO:

23
C8H13NO
H 1.8460 0.3203 -2.0537
C -0.8641 -0.3743 2.0530
H 1.6804 -1.2467 0.8701
H 1.2216 2.0463 3.9971
C 0.6300 -1.3542 0.5962
C -0.7506 0.8743 -2.1209
C 0.0838 -0.0914 -0.0959
H -0.8585 0.7122 -3.1919
H -1.4925 1.2258 0.6984
N -0.1215 -0.2924 -1.5231
H -0.1566 1.7896 -1.9684
H -1.7441 -0.6525 2.6294
C 1.1561 -0.5292 -2.1781
H 0.7788 0.7480 0.0704
H -2.0140 -0.4187 0.2456
H 1.6322 -1.4192 -1.7721
H -1.7403 1.0303 -1.6990
H 0.9931 -0.6866 -3.2426
C -0.0515 0.5749 2.8334
C 0.6259 1.3622 3.4456
O -0.1511 -1.5686 1.7744
C -1.2080 0.1771 0.6744
H 0.5050 -2.2272 -0.0423

Frequencies (harmonic, cm-1): 42, 75, 129, 162, 218, 247, 266, 282, 336, 357, 445, 471, 498, 542, 637, 646, 669, 764, 841, 876, 938, 948, 951, 1014, 1067, 1076, 1095, 1106, 1130, 1136, 1187, 1212, 1245, 1263, 1283, 1313, 1317, 1353, 1361, 1375, 1413, 1443, 1473, 1489, 1497, 1502, 1510, 1518, 1522, 2166, 2931, 2938, 2944, 3046, 3067, 3085, 3087, 3099, 3106, 3131, 3134, 3140, 3462
Zero-point energy: 125.2 kcal/mol
Entropy at 298.15 K (vibrations below 60 cm^-1 counted as 60): 415.3 J/(mol K)
Rotational constants (GHz): 2.479, 0.838, 0.777

CS[C@](O)(C#N)Cc1ccc(C)cc1, C11H13NOS:

27
C11H13NOS
C 3.6125 -1.4458 1.1593
C -1.5978 1.3842 -1.4985
H -1.2302 -1.8175 0.6103
H 1.5539 1.0940 -0.0292
C -0.9604 1.4359 -0.2629
H -0.2461 1.3013 2.3074
H -2.3632 -1.9017 -1.5694
H -2.0421 -0.1382 -4.1145
C -2.7660 0.1223 -3.3415
H -3.5517 -0.6307 -3.3583
C 1.4468 0.1924 1.6575
H 3.9316 -1.3979 2.1975
C -1.9639 -0.9616 -1.2114
H -0.4309 -0.4441 2.4967
C -2.1041 0.1848 -1.9943
N 2.5747 0.4644 4.0151
C -0.0810 0.3381 1.8241
C 2.0878 0.3633 2.9711
S 1.8150 -1.4868 1.0432
C -0.8077 0.2845 0.5099
H -0.5913 2.3823 0.1121
H -3.2047 1.0818 -3.6080
C -1.3253 -0.9150 0.0205
H 3.9650 -2.3718 0.7126
H 4.0046 -0.6005 0.6008
H -1.7116 2.2909 -2.0785
O 1.9856 1.1913 0.8284

Frequencies (harmonic, cm-1): 7, 33, 54, 70, 94, 132, 146, 159, 186, 216, 250, 313, 335, 346, 378, 394, 417, 428, 485, 501, 551, 586, 646, 652, 731, 741, 766, 827, 848, 859, 884, 966, 975, 988, 989, 993, 1020, 1041, 1044, 1066, 1126, 1135, 1206, 1228, 1240, 1247, 1322, 1332, 1352, 1358, 1397, 1419, 1445, 1474, 1480, 1495, 1497, 1502, 1556, 1622, 1665, 2289, 3041, 3054, 3061, 3108, 3118, 3131, 3151, 3158, 3168, 3170, 3184, 3187, 3760
Zero-point energy: 135.5 kcal/mol
Entropy at 298.15 K (vibrations below 60 cm^-1 counted as 60): 513.6 J/(mol K)
Rotational constants (GHz): 1.379, 0.333, 0.307

O=C(O)[C@H]1CCC[C@H](F)C1, C7H11FO2:

21
C7H11FO2
C -0.4841 -0.0396 0.7933
H 0.1770 -2.0952 0.6724
H -0.6271 -1.5045 -0.7781
C 1.3109 0.3500 -1.5046
O -2.8904 0.0023 1.0169
H 0.1940 0.1740 1.6223
C 1.4273 -0.8769 -0.6074
C 0.0812 -1.2346 0.0117
O -1.6928 -1.2956 2.3918
C 0.7122 1.5242 -0.7587
F 1.6139 1.9096 0.2443
H -2.5897 -1.4955 2.6874
H 0.6615 0.1289 -2.3560
H 2.2839 0.6386 -1.9020
H -1.3505 0.9944 -0.8784
C -0.6086 1.1874 -0.1010
H 2.1481 -0.6742 0.1867
H -0.9605 2.0455 0.4705
C -1.8187 -0.4048 1.3843
H 0.6026 2.3876 -1.4150
H 1.8098 -1.7216 -1.1804

Frequencies (harmonic, cm-1): 35, 98, 149, 179, 242, 297, 330, 384, 435, 491, 500, 595, 633, 698, 742, 797, 834, 874, 905, 919, 943, 996, 1045, 1059, 1076, 1113, 1140, 1167, 1179, 1227, 1268, 1293, 1302, 1339, 1362, 1370, 1383, 1393, 1396, 1410, 1432, 1477, 1484, 1497, 1507, 1811, 3021, 3036, 3048, 3053, 3063, 3077, 3093, 3097, 3102, 3109, 3773
Zero-point energy: 111.9 kcal/mol
Entropy at 298.15 K (vibrations below 60 cm^-1 counted as 60): 395.1 J/(mol K)
Rotational constants (GHz): 2.396, 0.871, 0.768

O=C(O)[C@H]1CCC[C@@H](F)C1, C7H11FO2:

21
C7H11FO2
H -0.7846 1.6293 -1.2859
C -0.7405 0.1861 1.8662
H 1.5334 -1.7163 0.1043
H -1.5905 -0.4896 1.7459
C -0.7571 0.8059 -0.5737
C 0.6094 -1.1539 0.2323
H 1.4005 0.0211 1.8521
H 0.7597 0.0246 -3.9552
H -0.2177 -1.8475 0.0731
C -0.8323 1.3270 0.8568
O 0.7728 0.4431 -3.0852
H -0.0119 2.0305 1.0255
H -0.7587 0.5634 2.8882
O 0.4242 -1.6947 -2.5180
C 0.5225 -0.0174 -0.7797
F 0.5753 -1.6657 2.5388
H -1.7580 1.8827 1.0041
C 0.5281 -0.6036 1.6387
H 1.3769 0.6562 -0.6637
C 0.5692 -0.5472 -2.1885
H -1.6208 0.1661 -0.7762

Frequencies (harmonic, cm-1): 32, 109, 155, 169, 264, 312, 342, 352, 404, 471, 504, 561, 596, 647, 741, 805, 859, 891, 914, 933, 963, 998, 1059, 1085, 1092, 1121, 1141, 1177, 1191, 1231, 1274, 1286, 1297, 1316, 1347, 1357, 1376, 1384, 1405, 1414, 1432, 1492, 1496, 1499, 1515, 1816, 3025, 3030, 3031, 3041, 3045, 3062, 3091, 3102, 3104, 3115, 3770
Zero-point energy: 111.8 kcal/mol
Entropy at 298.15 K (vibrations below 60 cm^-1 counted as 60): 395.6 J/(mol K)
Rotational constants (GHz): 2.341, 0.848, 0.672

C#COB(O)c1ccnn1P(C)C, C7H10BN2O2P:

23
C7H10BN2O2P
H 0.1164 -1.2194 -3.6870
H 2.2581 0.5930 -3.1382
C 1.2532 -1.8765 1.4729
H 2.7576 -0.5797 -1.8905
H 1.8214 -2.6706 1.9268
C -0.1117 -0.1802 1.0448
N 1.4021 -1.6254 0.1783
C -2.5688 2.0853 2.6353
P 0.4273 0.0629 -1.6834
H -1.1331 1.5593 -0.7149
O -1.6774 1.1613 2.3965
C 2.1826 0.3235 -2.0845
H -0.9022 -1.8284 -2.3769
H -4.1154 3.6434 3.1718
H 2.5767 1.1446 -1.4890
O -1.5617 1.7709 0.1272
C 0.3215 -1.0066 2.0644
C 0.0910 -1.4583 -2.6237
H 0.8337 -2.2210 -2.3973
B -1.1487 0.9749 1.1263
N 0.5694 -0.5900 -0.0797
H -0.0019 -0.9723 3.0893
C -3.3903 2.9094 2.9316

Frequencies (harmonic, cm-1): 35, 71, 84, 85, 108, 164, 174, 189, 202, 210, 224, 293, 296, 348, 428, 430, 455, 512, 565, 585, 595, 665, 705, 707, 712, 731, 740, 832, 844, 884, 908, 912, 935, 947, 982, 1052, 1087, 1141, 1182, 1202, 1297, 1317, 1328, 1337, 1370, 1426, 1455, 1467, 1468, 1478, 1484, 1565, 2241, 3040, 3041, 3132, 3133, 3145, 3146, 3248, 3273, 3482, 3661
Zero-point energy: 106.9 kcal/mol
Entropy at 298.15 K (vibrations below 60 cm^-1 counted as 60): 494.7 J/(mol K)
Rotational constants (GHz): 1.275, 0.431, 0.351